# Geometry (computed, gas phase, Å, at the energy minimum)

32
C12H14FN3S2
C 0.0475 -2.2355 -0.0686
C -0.5559 2.7602 -0.9180
H 1.3128 1.6803 -0.9881
H 1.9770 0.5853 1.4907
H -0.2603 3.5310 -1.6283
C 0.6579 -0.9693 -0.6562
C 0.1683 1.1408 -2.6247
S -1.2603 0.7528 -3.4653
S -0.8631 -0.8195 3.5665
C -0.4165 -0.7696 1.9053
H 1.0313 1.3293 2.7793
H -0.8482 -2.5061 -0.6352
H 0.7543 -1.0767 -1.7363
H -1.6219 2.5674 -1.0408
C -0.1554 0.5235 1.1920
N -0.3836 0.5607 -4.8913
C -0.1816 0.2700 -0.3241
H 0.7417 -3.0710 -0.1642
N 0.8555 0.7837 -4.6923
C 0.2541 1.4843 -1.1687
C -0.6072 -3.0405 2.3235
H -1.2301 0.0515 -0.5620
C -0.3162 -2.0233 1.3686
H -1.1859 -3.0680 4.4434
H -0.4069 3.1364 0.0887
H 1.6705 -0.8313 -0.2688
H 1.2386 2.1784 1.2427
C 1.1046 1.2012 1.7011
H -0.5874 -4.0974 2.1031
F -1.2237 1.3884 1.5006
C -0.9170 -2.5305 3.5500
N 1.2073 1.1135 -3.4228

Structure: C[C@H](c1nnns1)[C@H]1CCc2ccsc2[C@]1(C)F